**Bond strengths, computed (gas phase, 298.15 K, some bonds left out, from a machine-learned potential, ±0.6 kcal/mol)**

O=C(O)CC(=O)OC(=O)Cc1ccco1

bond	radicals formed	bond dissociation enthalpy (kcal/mol)
C-C	O=[C]OC(=O)CC(=O)O + [CH2]c1ccco1	75.8
C-H	O=C(O)CC(=O)OC(=O)[CH]c1ccco1 + [H]	79.4
C-C	[CH2]C(=O)O + O=[C]OC(=O)Cc1ccco1	85.2
C-C	O=[C]O + [CH2]C(=O)OC(=O)Cc1ccco1	88.0
C-O	O=[C]CC(=O)O + [O]C(=O)Cc1ccco1	91.6
C-O	[O]C(=O)CC(=O)O + O=[C]Cc1ccco1	93.3
C-H	O=C(O)[CH]C(=O)OC(=O)Cc1ccco1 + [H]	94.9
C-C	[CH2]C(=O)OC(=O)CC(=O)O + [c]1ccco1	106.9
C-O	O=[C]CC(=O)OC(=O)Cc1ccco1 + [OH]	110.0
O-H	[O]C(=O)CC(=O)OC(=O)Cc1ccco1 + [H]	110.7
C-H	O=C(O)CC(=O)OC(=O)Cc1cc[c]o1 + [H]	120.1
C-H	O=C(O)CC(=O)OC(=O)Cc1c[c]co1 + [H]	120.2
C-H	O=C(O)CC(=O)OC(=O)Cc1[c]cco1 + [H]	120.3

O=C(O)CCC(=O)OC(=O)CBr

bond	radicals formed	bond dissociation enthalpy (kcal/mol)
C-Br	[CH2]C(=O)OC(=O)CCC(=O)O + [Br]	61.7
C-C	[CH2]C(=O)O + [CH2]C(=O)OC(=O)CBr	82.7
C-C	O=[C]OC(=O)CCC(=O)O + [CH2]Br	85.5
C-O	[O]C(=O)CCC(=O)O + O=[C]CBr	88.4
C-O	O=[C]CCC(=O)O + [O]C(=O)CBr	91.2
C-H	O=C(O)CCC(=O)OC(=O)[CH]Br + [H]	91.9
C-C	[CH2]CC(=O)O + O=[C]OC(=O)CBr	92.1
C-C	O=[C]O + [CH2]CC(=O)OC(=O)CBr	93.0
C-H	O=C(O)C[CH]C(=O)OC(=O)CBr + [H]	94.7
C-H	O=C(O)[CH]CC(=O)OC(=O)CBr + [H]	95.4
O-H	[O]C(=O)CCC(=O)OC(=O)CBr + [H]	110.2
C-O	O=[C]CCC(=O)OC(=O)CBr + [OH]	110.9

O=CCC(=O)OC(=O)C[SiH3]

bond	radicals formed	bond dissociation enthalpy (kcal/mol)
C-C	[CH]=O + [CH2]C(=O)OC(=O)C[SiH3]	77.9
C-C	[CH2]C=O + O=[C]OC(=O)C[SiH3]	81.7
C-Si	[CH2]C(=O)OC(=O)CC=O + [SiH3]	83.7
C-H	O=[C]CC(=O)OC(=O)C[SiH3] + [H]	89.1
C-O	O=[C]CC=O + [O]C(=O)C[SiH3]	89.6
C-C	O=[C]OC(=O)CC=O + [CH2][SiH3]	90.0
C-O	[O]C(=O)CC=O + O=[C]C[SiH3]	90.9
C-H	O=C[CH]C(=O)OC(=O)C[SiH3] + [H]	92.4
Si-H	O=CCC(=O)OC(=O)C[SiH2] + [H]	92.8
C-H	O=CCC(=O)OC(=O)[CH][SiH3] + [H]	95.8

O=CCC(=O)OC(=O)Cc1ccc([N+](=O)[O-])cc1

bond	radicals formed	bond dissociation enthalpy (kcal/mol)
C-C	[CH]=O + [CH2]C(=O)OC(=O)Cc1ccc([N+](=O)[O-])cc1	78.3
C-C	O=[C]OC(=O)CC=O + [CH2]c1ccc([N+](=O)[O-])cc1	78.5
C-C	[CH2]C=O + O=[C]OC(=O)Cc1ccc([N+](=O)[O-])cc1	83.0
C-H	O=CCC(=O)OC(=O)[CH]c1ccc([N+](=O)[O-])cc1 + [H]	84.9
C-H	O=[C]CC(=O)OC(=O)Cc1ccc([N+](=O)[O-])cc1 + [H]	90.3
C-O	O=[C]CC=O + [O]C(=O)Cc1ccc([N+](=O)[O-])cc1	91.8
C-H	O=C[CH]C(=O)OC(=O)Cc1ccc([N+](=O)[O-])cc1 + [H]	92.4
C-O	[O]C(=O)CC=O + O=[C]Cc1ccc([N+](=O)[O-])cc1	92.6
C-C	[CH2]C(=O)OC(=O)CC=O + O=[N+]([O-])c1cc[c]cc1	99.9
C-H	O=CCC(=O)OC(=O)Cc1[c]cc([N+](=O)[O-])cc1 + [H]	113.5
C-H	O=CCC(=O)OC(=O)Cc1c[c]c([N+](=O)[O-])cc1 + [H]	115.5

C#CCC(=O)OC(C)C

bond	radicals formed	bond dissociation enthalpy (kcal/mol)
C-C	C#C[CH2] + CC(C)O[C]=O	79.0
C-H	C#C[CH]C(=O)OC(C)C + [H]	85.5
C-C	C#CCC(=O)O[CH]C + [CH3]	89.8
C-O	C#CCC([O])=O + C[CH]C	91.1
C-H	C#CCC(=O)O[C](C)C + [H]	99.4
C-O	C#CC[C]=O + CC(C)[O]	101.2
C-H	C#CCC(=O)OC([CH2])C + [H]	102.8
C-C	[C]#C + [CH2]C(=O)OC(C)C	118.6
C-H	[C]#CCC(=O)OC(C)C + [H]	133.7

C#CCC(=O)OC(C)Cc1ccncc1

bond	radicals formed	bond dissociation enthalpy (kcal/mol)
C-C	C#CCC(=O)O[CH]C + [CH2]c1ccncc1	78.6
C-C	C#C[CH2] + CC(Cc1ccncc1)O[C]=O	79.7
C-H	C#C[CH]C(=O)OC(C)Cc1ccncc1 + [H]	85.6
C-H	C#CCC(=O)OC(C)[CH]c1ccncc1 + [H]	90.7
C-C	C#CCC(=O)O[CH]Cc1ccncc1 + [CH3]	90.9
C-O	C#CCC([O])=O + C[CH]Cc1ccncc1	91.6
C-H	C#CCC(=O)O[C](C)Cc1ccncc1 + [H]	99.0
C-O	C#CC[C]=O + CC([O])Cc1ccncc1	101.4
C-H	C#CCC(=O)OC([CH2])Cc1ccncc1 + [H]	103.2
C-C	C#CCC(=O)OC([CH2])C + [c]1ccncc1	104.1
C-H	C#CCC(=O)OC(C)Cc1c[c]ncc1 + [H]	107.2
C-H	C#CCC(=O)OC(C)Cc1[c]cncc1 + [H]	112.7
C-C	[C]#C + [CH2]C(=O)OC(C)Cc1ccncc1	118.5
C-H	[C]#CCC(=O)OC(C)Cc1ccncc1 + [H]	133.7

C#CCC(C)OC(=O)CC=O

bond	radicals formed	bond dissociation enthalpy (kcal/mol)
C-C	C#CCC(C)OC([CH2])=O + [CH]=O	78.0
C-C	C#C[CH2] + C[CH]OC(=O)CC=O	78.6
C-C	C#CCC(C)O[C]=O + [CH2]C=O	84.5
C-H	C#CCC(C)OC(=O)C[C]=O + [H]	89.7
C-H	C#C[CH]C(C)OC(=O)CC=O + [H]	90.4
C-H	C#CCC(C)OC(=O)[CH]C=O + [H]	91.1
C-C	C#CC[CH]OC(=O)CC=O + [CH3]	92.3
C-O	C#CC[CH]C + [O]C(=O)CC=O	93.2
C-H	C#CC[C](C)OC(=O)CC=O + [H]	100.4
C-O	C#CCC(C)[O] + O=[C]CC=O	101.3
C-H	C#CCC([CH2])OC(=O)CC=O + [H]	103.8
C-C	[C]#C + [CH2]C(C)OC(=O)CC=O	125.9
C-H	[C]#CCC(C)OC(=O)CC=O + [H]	133.3

C#CCC(C)OC(=O)COC(C)=O

bond	radicals formed	bond dissociation enthalpy (kcal/mol)
C-C	C#C[CH2] + C[CH]OC(=O)COC(C)=O	78.4
C-O	C#CCC(C)OC([CH2])=O + CC([O])=O	83.0
C-H	C#C[CH]C(C)OC(=O)COC(C)=O + [H]	90.3
C-C	C#CCC(C)O[C]=O + [CH2]OC(C)=O	90.8
C-C	C#CC[CH]OC(=O)COC(C)=O + [CH3]	92.1
C-H	C#CCC(C)OC(=O)[CH]OC(C)=O + [H]	93.1
C-O	C#CC[CH]C + CC(=O)OCC([O])=O	93.4
C-C	C#CCC(C)OC(=O)CO[C]=O + [CH3]	96.4
C-H	C#CCC(C)OC(=O)COC([CH2])=O + [H]	98.8
C-H	C#CC[C](C)OC(=O)COC(C)=O + [H]	100.6
C-O	C#CCC(C)[O] + CC(=O)OC[C]=O	101.1
C-O	C#CCC(C)OC(=O)C[O] + C[C]=O	102.0
C-H	C#CCC([CH2])OC(=O)COC(C)=O + [H]	103.2
C-C	[C]#C + [CH2]C(C)OC(=O)COC(C)=O	125.8
C-H	[C]#CCC(C)OC(=O)COC(C)=O + [H]	133.4